**Computed deprotonation enthalpy by substituent (isolated molecules, 298.15 K, ±0.4 kcal/mol)**

{"substituent": "nitro", "molecule": "N#CCC#CC[N+](=O)[O-]", "product": "N#C[CH-]C#CC[N+](=O)[O-]", "deprotonation_enthalpy_kcal_per_mol": 336.8}
{"substituent": "amino", "molecule": "N#CCC#CCN", "product": "N#C[CH-]C#CCN", "deprotonation_enthalpy_kcal_per_mol": 349.8}
{"substituent": "aminomethyl", "molecule": "N#CCC#CCCN", "product": "N#C[CH-]C#CCCN", "deprotonation_enthalpy_kcal_per_mol": 350.2}
{"substituent": "cyclopropyl", "molecule": "N#CCC#CCC1CC1", "product": "N#C[CH-]C#CCC1CC1", "deprotonation_enthalpy_kcal_per_mol": 351.7}
{"substituent": "H", "molecule": "CC#CCC#N", "product": "CC#C[CH-]C#N", "deprotonation_enthalpy_kcal_per_mol": 355.3}